# Tautomeric equilibria (computed, isolated molecules, 298.15 K, machine-learned potential, ±1.4 kJ/mol)

tautomer A,tautomer B,ΔH (A to B) (kJ/mol),ΔG (A to B) (kJ/mol),B at equilibrium (%)
[O-][N+](O)=C(O)C=CO,O=CCC(O)[N+](=O)[O-],-38.4,-38.5,>99
O=CCC(O)=[N+]([O-])O,O=CCC(O)[N+](=O)[O-],-41.2,-37.8,>99
O=[N+]([O-])C(O)C=CO,O=CCC(O)[N+](=O)[O-],-25.3,-26.0,>99
CC(O)=NC(O)Cl,CC(=O)NC(O)Cl,-46.5,-48.0,>99
C=C(O)NC(O)Cl,CC(=O)NC(O)Cl,-103.5,-104.7,>99
COC(O)C(=O)Cl,COC(=O)C(O)Cl,-46.8,-45.2,>99
COC(O)=C(O)Cl,COC(=O)C(O)Cl,-132.4,-130.2,>99
NC(O)C(=O)Cl,NC(=O)C(O)Cl,-49.9,-48.9,>99
N=C(O)C(O)Cl,NC(=O)C(O)Cl,-64.3,-64.1,>99
NC(O)=C(O)Cl,NC(=O)C(O)Cl,-110.9,-110.1,>99